## Computed reaction thermochemistry (gas phase, 298.15 K, from a machine-learned potential, ±0.8 kcal/mol)

reaction	type	reaction enthalpy (kcal/mol)	Gibbs energy of reaction (kcal/mol)
COCOCc1ccc(Cl)cc1 + ClCl -> COCOCc1ccc(Cl)cc1Cl + Cl	chlorination of the aromatic ring	-28.4	-27.6
COCOCc1ccc(Cl)cc1 + O[N+](=O)[O-] -> COCOCc1ccc(Cl)cc1[N+](=O)[O-] + O	nitration of the aromatic ring with nitric acid	-27.2	-25.3
COCOCc1ccc(Cl)cc1 + ClCl -> ClCOCOCc1ccc(Cl)cc1 + Cl	chlorination of a saturated carbon	-31.2	-30.3
COCOCc1ccc(Cl)cc1 + ClCl -> COCOCc1ccc(Cl)c(Cl)c1 + Cl	chlorination of the aromatic ring	-27.0	-26.5
COCOCc1ccc(Cl)cc1 + ClCl -> COC(Cl)OCc1ccc(Cl)cc1 + Cl	chlorination of a saturated carbon	-33.7	-32.8
COCOCc1ccc(Cl)cc1 + C -> COCOC + Cc1ccc(Cl)cc1	exchange of groups with methane	4.4	1.6
COCOCc1ccc(Cl)cc1 + O[N+](=O)[O-] -> COCOCc1ccc(Cl)c([N+](=O)[O-])c1 + O	nitration of the aromatic ring with nitric acid	-23.2	-21.7